Conformers (calculated, gas phase, atoms numbered as in the SMILES, hydrogens last, machine-learned potential, ±0.1 kcal/mol)

O=C(Cc1cnns1)N1[C@H]2CCCC[C@H]2[C@H]2CS[C@H]21:

{"conformer": "1", "shape": "O1-C2-C3-C4 94°; C2-C3-C4-C5 -42°; O1-C2-N9-C10 1°", "delta_e_kcal_per_mol": 0.00}
{"conformer": "2", "shape": "O1-C2-C3-C4 89°; C2-C3-C4-C5 -36°; O1-C2-N9-C10 -6°; N9 on C10 axial; C16 on C15 equatorial", "delta_e_kcal_per_mol": 0.13}
{"conformer": "3", "shape": "O1-C2-C3-C4 -75°; C2-C3-C4-C5 -131°; O1-C2-N9-C10 -3°; N9 on C10 axial; C16 on C15 equatorial", "delta_e_kcal_per_mol": 0.18}
{"conformer": "4", "shape": "O1-C2-C3-C4 -102°; C2-C3-C4-C5 -129°; O1-C2-N9-C10 6°", "delta_e_kcal_per_mol": 0.62}
{"conformer": "5", "shape": "O1-C2-C3-C4 -89°; C2-C3-C4-C5 -125°; O1-C2-N9-C10 -178°", "delta_e_kcal_per_mol": 0.81}

O=C(Cc1cnns1)N1[C@H]2CCCC[C@H]2[C@@H]2CS[C@H]21:

{"conformer": "1", "shape": "O1-C2-C3-C4 94°; C2-C3-C4-C5 121°; O1-C2-N9-C10 -11°; N9 on C10 equatorial; C16 on C15 axial", "delta_e_kcal_per_mol": 0.00}
{"conformer": "2", "shape": "O1-C2-C3-C4 21°; C2-C3-C4-C5 156°; O1-C2-N9-C10 -9°; N9 on C10 equatorial; C16 on C15 axial", "delta_e_kcal_per_mol": 0.45}
{"conformer": "3", "shape": "O1-C2-C3-C4 -90°; C2-C3-C4-C5 -130°; O1-C2-N9-C10 -9°; N9 on C10 equatorial; C16 on C15 axial", "delta_e_kcal_per_mol": 0.93}
{"conformer": "4", "shape": "O1-C2-C3-C4 -96°; C2-C3-C4-C5 33°; O1-C2-N9-C10 -9°; N9 on C10 equatorial; C16 on C15 axial", "delta_e_kcal_per_mol": 1.26}
{"conformer": "5", "shape": "O1-C2-C3-C4 90°; C2-C3-C4-C5 118°; O1-C2-N9-C10 -13°", "delta_e_kcal_per_mol": 1.62}